## Reaction enthalpies from bond strengths (computed, gas phase, 298.15 K, bond dissociation enthalpies in kcal/mol, ±0.5 kcal/mol)

CN(C)C=CC#N + hydrogen sulfide (S) -> CN(C=CC#N)CS + hydrogen ([H][H]); broken C-H in CN(C)C=CC#N 91.4, S-H in hydrogen sulfide (S) 90.9; formed C-S in CN(C=CC#N)CS 66.5, H-H in hydrogen ([H][H]) 104.1; ΔH 182.3 - 170.6 = 11.7 kcal/mol

C=CC(C)NC=CC(F)(F)F + ammonia (N) -> C=CC(C)NC=CN + fluoroform (FC(F)F); broken C-C in C=CC(C)NC=CC(F)(F)F 114.2, N-H in ammonia (N) 107.2; formed C-N in C=CC(C)NC=CN 100.9, C-H in fluoroform (FC(F)F) 106.6; ΔH 221.4 - 207.5 = 13.9 kcal/mol